## Reaction thermochemistry (computed, isolated molecules, 298.15 K, from a machine-learned potential, ±2 kJ/mol)

reaction	type	heat of reaction (kJ/mol)	ΔG (kJ/mol)
ClC1OOOC1c1cccs1 + hydrogen chloride, Cl -> c1csc(C2COOO2)c1 + chlorine, ClCl	reverse of the chlorination of a saturated carbon	119.6	116.5
O=[N+]([O-])c1ccsc1C1COOO1 + water, O -> c1csc(C2COOO2)c1 + nitric acid, O[N+](=O)[O-]	reverse of the nitration of the aromatic ring with nitric acid	124.6	115.8
Clc1csc(C2COOO2)c1 + hydrogen chloride, Cl -> c1csc(C2COOO2)c1 + chlorine, ClCl	reverse of the chlorination of the aromatic ring	114.1	111.6
O=[N+]([O-])c1csc(C2COOO2)c1 + water, O -> c1csc(C2COOO2)c1 + nitric acid, O[N+](=O)[O-]	reverse of the nitration of the aromatic ring with nitric acid	118.4	112.2
Clc1ccsc1C1COOO1 + hydrogen chloride, Cl -> c1csc(C2COOO2)c1 + chlorine, ClCl	reverse of the chlorination of the aromatic ring	116.2	113.7
ClC1(c2cccs2)COOO1 + hydrogen chloride, Cl -> c1csc(C2COOO2)c1 + chlorine, ClCl	reverse of the chlorination of a saturated carbon	118.2	114.4
ClC1(C2CS2)CO1 + hydrogen chloride, Cl -> C1OC1C1CS1 + chlorine, ClCl	reverse of the chlorination of a saturated carbon	127.5	124.0
ClC1OC1C1CS1 + hydrogen chloride, Cl -> C1OC1C1CS1 + chlorine, ClCl	reverse of the chlorination of a saturated carbon	126.7	124.4
O=S1CC1C1CO1 + water, O -> C1OC1C1CS1 + hydrogen peroxide, OO	reverse of the oxidation of the sulfur atom with hydrogen peroxide	205.3	200.1
OCC(O)C1CS1 -> C1OC1C1CS1 + water, O	reverse of the opening of the epoxide with water	101.4	54.8
CC1(C2CS2)CC=CCC1 -> C=C(C)C1CS1 + 1,3-butadiene, C=CC=C	reverse of the Diels-Alder reaction with 1,3-butadiene	164.4	99.0
CC(CO)C1CS1 -> C=C(C)C1CS1 + water, O	reverse of the addition of water to the C=C bond	30.6	-18.2
CC(CCl)C1CS1 -> C=C(C)C1CS1 + hydrogen chloride, Cl	reverse of the addition of hydrogen chloride to the C=C bond	59.1	14.0
C=C(C)C1(Cl)CS1 + hydrogen chloride, Cl -> C=C(C)C1CS1 + chlorine, ClCl	reverse of the chlorination of a saturated carbon	116.2	113.2
CC(C)(Cl)C1CS1 -> C=C(C)C1CS1 + hydrogen chloride, Cl	reverse of the addition of hydrogen chloride to the C=C bond	73.4	27.0
CC(CBr)C1CS1 -> C=C(C)C1CS1 + hydrogen bromide, Br	reverse of the addition of hydrogen bromide to the C=C bond	68.3	22.7
C=C(C)C1CS1=O + water, O -> C=C(C)C1CS1 + hydrogen peroxide, OO	reverse of the oxidation of the sulfur atom with hydrogen peroxide	213.2	209.1
C=C(C)C1SC1Cl + hydrogen chloride, Cl -> C=C(C)C1CS1 + chlorine, ClCl	reverse of the chlorination of a saturated carbon	114.3	112.7
CC(O)CC1CS1 -> CC(=O)CC1CS1 + hydrogen, [H][H]	reverse of the hydrogenation of the C=O bond	61.7	22.3
CC(CC1CS1)=NO + water, O -> CC(=O)CC1CS1 + hydroxylamine, NO	reverse of the oxime formation	46.1	36.3
CC(O)(O)CC1CS1 -> CC(=O)CC1CS1 + water, O	reverse of the hydration of the carbonyl group	27.0	-26.1
acetone, CC(C)=O + CC1CS1 -> CC(=O)CC1CS1 + methane, C	reverse of the exchange of groups with methane	-9.2	-1.7
CC(=O)C(Cl)C1CS1 + hydrogen chloride, Cl -> CC(=O)CC1CS1 + chlorine, ClCl	reverse of the chlorination of a saturated carbon	116.4	113.0
COC(C)(O)CC1CS1 -> CC(=O)CC1CS1 + methanol, CO	reverse of the addition of methanol to the carbonyl group	41.6	-18.3
CC(=O)CC1CS1=O + water, O -> CC(=O)CC1CS1 + hydrogen peroxide, OO	reverse of the oxidation of the sulfur atom with hydrogen peroxide	212.1	205.7
CC(O)(C#N)CC1CS1 -> CC(=O)CC1CS1 + hydrogen cyanide, C#N	reverse of the addition of hydrogen cyanide to the carbonyl group	48.5	-3.7
acetic acid, CC(=O)O + OC1CS1 -> CC(=O)OC1CS1 + water, O	reverse of the hydrolysis of the C(=O)-O bond	-4.5	0.6
CC(=O)OC1CS1=O + water, O -> CC(=O)OC1CS1 + hydrogen peroxide, OO	reverse of the oxidation of the sulfur atom with hydrogen peroxide	196.8	192.5
O=C(CCl)OC1CS1 + hydrogen chloride, Cl -> CC(=O)OC1CS1 + chlorine, ClCl	reverse of the chlorination of a saturated carbon	94.3	90.9
CC(=O)OC1(Cl)CS1 + hydrogen chloride, Cl -> CC(=O)OC1CS1 + chlorine, ClCl	reverse of the chlorination of a saturated carbon	106.3	102.2
ethane, CC + O=COC1CS1 -> CC(=O)OC1CS1 + methane, C	reverse of the exchange of groups with methane	-43.5	-42.6
CC1CS1 + methyl formate, COC=O -> COC(=O)C1CS1 + methane, C	reverse of the exchange of groups with methane	-29.1	-21.3
methanol, CO + O=C(O)C1CS1 -> COC(=O)C1CS1 + water, O	reverse of the hydrolysis of the C(=O)-O bond	-22.3	-17.1
COC(=O)C1(Cl)CS1 + hydrogen chloride, Cl -> COC(=O)C1CS1 + chlorine, ClCl	reverse of the chlorination of a saturated carbon	102.4	99.6
O=C(OCCl)C1CS1 + hydrogen chloride, Cl -> COC(=O)C1CS1 + chlorine, ClCl	reverse of the chlorination of a saturated carbon	116.6	114.0
COC(=O)C1CS1=O + water, O -> COC(=O)C1CS1 + hydrogen peroxide, OO	reverse of the oxidation of the sulfur atom with hydrogen peroxide	213.6	209.0
COC1(Cl)CS1 + hydrogen chloride, Cl -> COC1CS1 + chlorine, ClCl	reverse of the chlorination of a saturated carbon	119.8	116.9
ClCOC1CS1 + hydrogen chloride, Cl -> COC1CS1 + chlorine, ClCl	reverse of the chlorination of a saturated carbon	130.2	127.9
COC1CS1=O + water, O -> COC1CS1 + hydrogen peroxide, OO	reverse of the oxidation of the sulfur atom with hydrogen peroxide	200.0	196.1
COc1ccc(C2CS2)c([N+](=O)[O-])c1 + water, O -> COc1ccc(C2CS2)cc1 + nitric acid, O[N+](=O)[O-]	reverse of the nitration of the aromatic ring with nitric acid	121.8	114.3
ClCOc1ccc(C2CS2)cc1 + hydrogen chloride, Cl -> COc1ccc(C2CS2)cc1 + chlorine, ClCl	reverse of the chlorination of a saturated carbon	125.9	122.6
COc1ccc(C2CS2)cc1Cl + hydrogen chloride, Cl -> COc1ccc(C2CS2)cc1 + chlorine, ClCl	reverse of the chlorination of the aromatic ring	115.5	113.1
COc1ccc(C2CS2=O)cc1 + water, O -> COc1ccc(C2CS2)cc1 + hydrogen peroxide, OO	reverse of the oxidation of the sulfur atom with hydrogen peroxide	215.0	209.1
COc1ccc(C2CS2)cc1[N+](=O)[O-] + water, O -> COc1ccc(C2CS2)cc1 + nitric acid, O[N+](=O)[O-]	reverse of the nitration of the aromatic ring with nitric acid	103.9	98.3
COc1ccc(C2CS2)c(Cl)c1 + hydrogen chloride, Cl -> COc1ccc(C2CS2)cc1 + chlorine, ClCl	reverse of the chlorination of the aromatic ring	127.0	124.2
COc1ccc(C2SC2Cl)cc1 + hydrogen chloride, Cl -> COc1ccc(C2CS2)cc1 + chlorine, ClCl	reverse of the chlorination of a saturated carbon	121.7	118.9